Calculated bond lengths and angles (isolated molecules, atoms numbered as in the SMILES, hydrogens last)

CC[C@]1(C(=O)OC)CC[C@]2(CN)CCC[C@@](C=O)(CO)[C@@]21C

| bond | length (Å) |
| --- | --- |
| C1-C2 | 1.527 |
| C2-C3 | 1.539 |
| C3-C4 | 1.532 |
| C4=O5 | 1.207 |
| C4-O6 | 1.345 |
| O6-C7 | 1.430 |
| C3-C8 | 1.532 |
| C8-C9 | 1.524 |
| C9-C10 | 1.548 |
| C10-C11 | 1.549 |
| C11-N12 | 1.467 |
| C10-C13 | 1.536 |
| C13-C14 | 1.512 |
| C14-C15 | 1.523 |
| C15-C16 | 1.571 |
| C16-C17 | 1.517 |
| C17=O18 | 1.213 |
| C16-C19 | 1.548 |
| C19-O20 | 1.417 |
| C16-C21 | 1.589 |
| C21-C22 | 1.538 |
| C21-C3 | 1.600 |
| C21-C10 | 1.605 |

| angle | value (degrees) |
| --- | --- |
| C1-C2-C3 | 112.8 |
| C2-C3-C4 | 106.7 |
| C2-C3-C8 | 110.8 |
| C2-C3-C21 | 117.9 |
| C4-C3-C8 | 107.5 |
| C4-C3-C21 | 109.5 |
| C8-C3-C21 | 104.0 |
| C3-C4-O5 | 125.6 |
| C3-C4-O6 | 112.5 |
| O5-C4-O6 | 121.9 |
| C4-O6-C7 | 114.6 |
| C3-C8-C9 | 106.6 |
| C8-C9-C10 | 107.9 |
| C9-C10-C11 | 108.7 |

OB(O)CBC1CCC1

| bond | length (Å) |
| --- | --- |
| O1-B2 | 1.369 |
| B2-O3 | 1.361 |
| B2-C4 | 1.580 |
| C4-B5 | 1.556 |
| B5-C6 | 1.554 |
| C6-C7 | 1.581 |
| C7-C8 | 1.543 |
| C8-C9 | 1.543 |
| C9-C6 | 1.549 |

| angle | value (degrees) |
| --- | --- |
| O1-B2-O3 | 117.5 |
| O1-B2-C4 | 123.2 |
| O3-B2-C4 | 119.2 |
| B2-C4-B5 | 105.6 |
| C4-B5-C6 | 124.5 |
| B5-C6-C7 | 105.4 |
| B5-C6-C9 | 118.9 |
| C7-C6-C9 | 87.8 |
| C6-C7-C8 | 88.5 |
| C7-C8-C9 | 89.4 |
| C8-C9-C6 | 89.7 |

CC(C)(C)COC(=O)[C@H](N)C(N)=O

| bond | length (Å) |
| --- | --- |
| C1-C2 | 1.527 |
| C2-C3 | 1.526 |
| C2-C4 | 1.527 |
| C2-C5 | 1.523 |
| C5-O6 | 1.444 |
| O6-C7 | 1.328 |
| C7=O8 | 1.206 |
| C7-C9 | 1.523 |
| C9-N10 | 1.453 |
| C9-C11 | 1.539 |
| C11-N12 | 1.345 |
| C11=O13 | 1.217 |

| angle | value (degrees) |
| --- | --- |
| C1-C2-C3 | 110.1 |
| C1-C2-C4 | 109.8 |
| C1-C2-C5 | 106.4 |
| C3-C2-C4 | 109.7 |
| C3-C2-C5 | 109.9 |
| C4-C2-C5 | 110.7 |
| C2-C5-O6 | 111.8 |
| C5-O6-C7 | 117.5 |
| O6-C7-O8 | 126.1 |
| O6-C7-C9 | 111.6 |
| O8-C7-C9 | 122.3 |
| C7-C9-N10 | 112.6 |
| C7-C9-C11 | 107.9 |
| N10-C9-C11 | 111.8 |

O=C(O)[C@H]1CCC=C1C1CC1

| bond | length (Å) |
| --- | --- |
| O1=C2 | 1.204 |
| C2-O3 | 1.350 |
| C2-C4 | 1.510 |
| C4-C5 | 1.538 |
| C5-C6 | 1.539 |
| C6-C7 | 1.502 |
| C7=C8 | 1.336 |
| C8-C9 | 1.475 |
| C9-C10 | 1.499 |
| C10-C11 | 1.502 |
| C8-C4 | 1.522 |
| C11-C9 | 1.513 |

| angle | value (degrees) |
| --- | --- |
| O1-C2-O3 | 122.4 |
| O1-C2-C4 | 125.4 |
| O3-C2-C4 | 112.2 |
| C2-C4-C5 | 112.4 |
| C2-C4-C8 | 108.8 |
| C5-C4-C8 | 103.5 |
| C4-C5-C6 | 105.8 |
| C5-C6-C7 | 103.0 |
| C6-C7-C8 | 112.8 |
| C7-C8-C9 | 128.9 |
| C7-C8-C4 | 110.6 |
| C9-C8-C4 | 120.3 |
| C8-C9-C10 | 121.3 |
| C8-C9-C11 | 118.7 |

O=[N+]([O-])[C@H]1C[C@H](S)CO1

| bond | length (Å) |
| --- | --- |
| O1=N2 | 1.220 |
| N2-O3 | 1.217 |
| N2-C4 | 1.535 |
| C4-C5 | 1.519 |
| C5-C6 | 1.528 |
| C6-S7 | 1.808 |
| C6-C8 | 1.528 |
| C8-O9 | 1.441 |
| O9-C4 | 1.371 |

| angle | value (degrees) |
| --- | --- |
| O1-N2-O3 | 126.2 |
| O1-N2-C4 | 115.6 |
| O3-N2-C4 | 118.1 |
| N2-C4-C5 | 107.5 |
| N2-C4-O9 | 110.5 |
| C5-C4-O9 | 107.5 |
| C4-C5-C6 | 100.9 |
| C5-C6-S7 | 110.5 |
| C5-C6-C8 | 102.3 |
| S7-C6-C8 | 115.0 |
| C6-C8-O9 | 106.2 |
| C8-O9-C4 | 110.3 |

O=[N+]([O-])[C@H]1C[C@@H](S)CO1

| bond | length (Å) |
| --- | --- |
| O1=N2 | 1.217 |
| N2-O3 | 1.220 |
| N2-C4 | 1.526 |
| C4-C5 | 1.538 |
| C5-C6 | 1.533 |
| C6-S7 | 1.802 |
| C6-C8 | 1.520 |
| C8-O9 | 1.431 |
| O9-C4 | 1.379 |

| angle | value (degrees) |
| --- | --- |
| O1-N2-O3 | 126.2 |
| O1-N2-C4 | 118.0 |
| O3-N2-C4 | 115.7 |
| N2-C4-C5 | 107.7 |
| N2-C4-O9 | 110.6 |
| C5-C4-O9 | 108.4 |
| C4-C5-C6 | 102.6 |
| C5-C6-S7 | 116.0 |
| C5-C6-C8 | 102.2 |
| S7-C6-C8 | 114.9 |
| C6-C8-O9 | 103.4 |
| C8-O9-C4 | 108.6 |